Computed conformers (isolated molecules, atoms numbered as in the SMILES, hydrogens last, ±0.1 kcal/mol):

COC(=O)CC[C@H](Cl)CO:

conformer: shape | relative energy (kcal/mol)
1: C1-O2-C3-O4 -1°; O2-C3-C5-C6 180°; C3-C5-C6-C7 87°; C5-C6-C7-Cl8 62°; C6-C7-C9-O10 -62°; hydrogen bond O10-H···O4 1.91 Å | 0.00
2: C1-O2-C3-O4 0°; O2-C3-C5-C6 175°; C3-C5-C6-C7 -66°; C5-C6-C7-Cl8 -61°; C6-C7-C9-O10 58° | 1.36
3: C1-O2-C3-O4 0°; O2-C3-C5-C6 -180°; C3-C5-C6-C7 -68°; C5-C6-C7-Cl8 -66°; C6-C7-C9-O10 -60° | 2.60
4: C1-O2-C3-O4 1°; O2-C3-C5-C6 -170°; C3-C5-C6-C7 65°; C5-C6-C7-Cl8 -176°; C6-C7-C9-O10 -180° | 3.13
5: C1-O2-C3-O4 -1°; O2-C3-C5-C6 -141°; C3-C5-C6-C7 87°; C5-C6-C7-Cl8 -59°; C6-C7-C9-O10 -177° | 3.38

C=C[C@H]1CNC[C@H](N(C)C)C[C@H]1[C@H](O)c1ccc2ccccc2c1:

1: C1-C2-C3-C4 113°; C6-C7-N8-C9 -52°; C11-C12-C13-O14 -57°; C12-C13-O14-H45 -174°; C12-C13-C15-C16 64° | 0.00
2: C1-C2-C3-C4 114°; C6-C7-N8-C9 70°; C11-C12-C13-O14 62°; C12-C13-O14-H45 48°; C12-C13-C15-C16 -69° | 0.15
3: C1-C2-C3-C4 -18°; C6-C7-N8-C9 53°; C11-C12-C13-O14 -58°; C12-C13-O14-H45 -51°; C12-C13-C15-C16 -122° | 0.17
4: C1-C2-C3-C4 20°; C6-C7-N8-C9 -51°; C11-C12-C13-O14 -54°; C12-C13-O14-H45 -173°; C12-C13-C15-C16 -106° | 1.76
5: C1-C2-C3-C4 -6°; C6-C7-N8-C9 170°; C11-C12-C13-O14 -55°; C12-C13-O14-H45 63°; C12-C13-C15-C16 -105° | 3.08

C=C[C@H]1CNC[C@H](N(C)C)C[C@@H]1[C@@H](O)c1ccc2ccccc2c1:

1: C1-C2-C3-C4 -120°; C6-C7-N8-C9 33°; C11-C12-C13-O14 -72°; C12-C13-O14-H45 33°; C12-C13-C15-C16 54°; hydrogen bond O14-H···N8 1.80 Å | 0.00
2: C1-C2-C3-C4 -124°; C6-C7-N8-C9 157°; C11-C12-C13-O14 -74°; C12-C13-O14-H45 36°; C12-C13-C15-C16 -138°; hydrogen bond O14-H···N8 1.80 Å | 0.68
3: C1-C2-C3-C4 99°; C6-C7-N8-C9 45°; C11-C12-C13-O14 53°; C12-C13-O14-H45 168°; C12-C13-C15-C16 -68° | 2.04
4: C1-C2-C3-C4 115°; C6-C7-N8-C9 75°; C11-C12-C13-O14 -61°; C12-C13-O14-H45 57°; C12-C13-C15-C16 60° | 2.08
5: C1-C2-C3-C4 112°; C6-C7-N8-C9 161°; C11-C12-C13-O14 163°; C12-C13-O14-H45 43°; C12-C13-C15-C16 -95° | 2.50

NC(=O)c1cc(OC(F)(F)F)n[nH]1:

1: H14-N1-C2-O3 177°; N1-C2-C4-C5 0°; C5-C6-O7-C8 -1°; C6-O7-C8-F9 -60° | 0.00
2: H14-N1-C2-O3 179°; N1-C2-C4-C5 0°; C5-C6-O7-C8 -179°; C6-O7-C8-F9 -62° | 0.20
3: H14-N1-C2-O3 -9°; N1-C2-C4-C5 -159°; C5-C6-O7-C8 -2°; C6-O7-C8-F9 -179° | 4.20
4: H14-N1-C2-O3 -151°; N1-C2-C4-C5 -158°; C5-C6-O7-C8 179°; C6-O7-C8-F9 -61° | 4.25

17
NC(=O)c1cc(OC(F)(F)F)n[nH]1 conformer 1, 0.00 kcal/mol
N 1.4861 -2.0027 1.6838
C 2.0431 -1.1744 0.7724
O 3.2347 -1.1477 0.5214
C 1.1130 -0.2737 0.0580
C -0.2520 -0.0453 0.0912
C -0.4254 0.9627 -0.8700
O -1.5588 1.6084 -1.2916
C -2.7298 1.2483 -0.7312
F -3.0177 -0.0379 -0.9356
F -3.6739 1.9831 -1.2777
F -2.7448 1.4466 0.5880
N 0.7019 1.3343 -1.4498
N 1.6227 0.5620 -0.8633
H 0.5100 -1.9697 1.9030
H 2.0924 -2.6036 2.2105
H -0.9966 -0.5219 0.7003
H 2.5951 0.6316 -1.1095

17
NC(=O)c1cc(OC(F)(F)F)n[nH]1 conformer 2, 0.20 kcal/mol
N -1.7814 1.0795 2.6577
C -1.9474 1.1309 1.3175
O -2.9052 1.6522 0.7743
C -0.8800 0.5093 0.5040
C 0.3038 -0.1535 0.7715
C 0.7894 -0.4606 -0.5067
O 1.9626 -1.1309 -0.7090
C 2.3686 -1.3801 -1.9818
F 1.5120 -2.1410 -2.6466
F 3.5175 -2.0262 -1.8867
F 2.5668 -0.2693 -2.6760
N 0.0056 -0.0415 -1.4834
N -1.0072 0.5483 -0.8349
H -0.9944 0.6263 3.0782
H -2.4962 1.4757 3.2393
H 0.7580 -0.3867 1.7166
H -1.7727 0.9676 -1.3340

17
NC(=O)c1cc(OC(F)(F)F)n[nH]1 conformer 3, 4.20 kcal/mol
N 1.0270 1.1785 2.9539
C 1.2099 1.2572 1.5947
O 2.0813 1.9192 1.0761
C 0.2156 0.5102 0.7941
C 0.3082 0.0483 -0.5011
C -0.9305 -0.5816 -0.7053
O -1.4269 -1.2407 -1.7981
C -0.6556 -1.2877 -2.9048
F -1.3286 -1.9441 -3.8255
F 0.4986 -1.9180 -2.6900
F -0.3630 -0.0755 -3.3708
N -1.7327 -0.5186 0.3413
N -1.0010 0.1357 1.2577
H 1.7590 1.6038 3.4982
H 0.6381 0.3331 3.3336
H 1.1467 0.1523 -1.1623
H -1.4460 0.4280 2.1085

17
NC(=O)c1cc(OC(F)(F)F)n[nH]1 conformer 4, 4.25 kcal/mol
N 2.6161 0.8701 1.9559
C 1.4634 0.1506 2.1523
O 1.1697 -0.3633 3.2088
C 0.6180 -0.0035 0.9478
C -0.7256 -0.2858 0.8542
C -0.9553 -0.3004 -0.5292
O -2.1859 -0.5393 -1.0698
C -2.3320 -0.5092 -2.4203
F -2.0377 0.6770 -2.9338
F -3.6041 -0.7680 -2.6643
F -1.5918 -1.4225 -3.0311
N 0.1249 -0.0638 -1.2485
N 1.0777 0.1414 -0.3204
H 2.6112 1.6018 1.2670
H 3.1378 1.0621 2.7947
H -1.4200 -0.4432 1.6574
H 2.0337 0.1959 -0.6207

N#Cc1cccc(Br)c1S:

conformer: shape; relative energy (kcal/mol)
1: C7-C9-S10-H14 -180°; 0.00
2: C7-C9-S10-H14 -1°; 1.24

14
N#Cc1cccc(Br)c1S conformer 1, 0.00 kcal/mol
N -0.1897 -3.4621 -0.4037
C -0.2204 -2.3104 -0.2778
C -0.2291 -0.8877 -0.1196
C -1.4519 -0.2161 -0.1452
C -1.4930 1.1600 0.0058
C -0.3096 1.8665 0.1834
C 0.9038 1.1947 0.2096
Br 2.4804 2.1940 0.4580
C 0.9834 -0.1935 0.0595
S 2.5523 -0.9692 0.1033
H -2.3578 -0.7871 -0.2836
H -2.4369 1.6831 -0.0138
H -0.3196 2.9396 0.3035
H 2.0881 -2.2121 -0.0793

14
N#Cc1cccc(Br)c1S conformer 2, 1.24 kcal/mol
N -1.8544 -2.4478 1.9470
C -1.1891 -1.7358 1.3204
C -0.3647 -0.8564 0.5450
C 0.8920 -1.2968 0.1366
C 1.7061 -0.4633 -0.6132
C 1.2590 0.8065 -0.9518
C 0.0041 1.2429 -0.5436
Br -0.5084 2.9851 -1.0574
C -0.8431 0.4277 0.2150
S -2.4404 0.8599 0.7869
H 1.2137 -2.2896 0.4139
H 2.6816 -0.7953 -0.9343
H 1.8796 1.4696 -1.5356
H -2.4360 2.0934 0.2711

CC(=O)[C@H]1CCC[C@H](C2CC2)C1:

conformer: shape | relative energy (kcal/mol)
1: C1-C2-C4-C5 49°; C7-C8-C9-C10 154°; C2 on C4 axial; C9 on C8 equatorial | 0.00
2: C1-C2-C4-C5 162°; C7-C8-C9-C10 84°; C2 on C4 equatorial; C9 on C8 axial | 1.01
3: C1-C2-C4-C5 82°; C7-C8-C9-C10 84°; C2 on C4 equatorial; C9 on C8 axial | 1.03
4: C1-C2-C4-C5 49°; C7-C8-C9-C10 27°; C2 on C4 axial; C9 on C8 equatorial | 1.91
5: C1-C2-C4-C5 48°; C7-C8-C9-C10 -78°; C2 on C4 axial; C9 on C8 equatorial | 2.10